**Geometry (computed, gas phase, Å, at the energy minimum)**

12
C3H4Cl2O3
O -0.0191 0.8808 -1.0022
Cl -2.3526 0.5468 -2.1690
H 0.6705 0.4723 3.0628
H -0.3447 -0.6414 -2.3527
Cl 2.2060 -1.0378 2.1409
C 0.6496 -0.1908 2.2093
O 0.4692 0.6280 1.0796
C -0.5854 0.4034 -2.1983
O -0.3467 -1.1536 -0.0587
C -0.0042 -0.0104 -0.0003
H -0.2139 1.0441 -2.9859
H -0.1287 -0.9415 2.2744
SMILES: O=C(OCCl)OCCl

16
C4H4ClF3O4
C -0.7625 0.5431 0.4570
F 2.6749 -0.6069 -0.8696
Cl -2.7860 2.4281 2.1418
C 1.9770 -1.6067 -1.4035
O -1.7464 0.1552 -0.0993
H 1.0206 -2.0527 0.8261
F 2.1298 -1.5837 -2.7106
O 0.6565 -1.5190 -1.1381
F 2.5034 -2.7412 -0.9326
H -0.6938 -1.8998 0.2850
H -1.2444 3.6524 0.8719
H -2.1832 2.4708 -0.1189
C 0.3084 -1.4936 0.2293
O 0.3361 -0.1764 0.7326
O -0.5456 1.7798 0.9252
C -1.6448 2.6505 0.8037
SMILES: O=C(OCCl)OCOC(F)(F)F

22
C7H11FO3
C 1.0206 1.7975 3.5679
C -0.6623 0.2525 -2.2256
C 0.4047 -0.5530 -2.9993
O 0.9243 1.4170 2.2265
C -0.0941 0.5714 1.9496
H -0.9486 -1.5893 0.8060
C -1.0104 -0.6759 0.2151
H -1.5382 -1.6341 -1.5871
H -1.9850 -0.2197 0.3873
H 1.2581 -0.0103 -3.3969
H -0.2182 1.1146 -1.7307
F 1.6984 0.8372 4.2624
H 0.7866 -2.4718 -1.8436
H -1.5620 0.5594 -2.7543
O -0.9353 0.2148 2.7255
C 0.6212 -1.4031 -1.7274
C -0.7708 -0.9367 -1.2455
H -0.0470 -1.1426 -3.7956
O 0.0098 0.2338 0.6756
H 1.6069 2.7093 3.5799
H 0.0366 1.9075 4.0125
H 1.4048 -0.9787 -1.1023
SMILES: O=C(OCF)OCC1CCC1

15
C4H6F2O3
C 0.6046 2.8684 0.4451
F 0.5094 -2.2457 1.2365
O -0.2936 1.7958 0.4206
H 0.2809 3.5119 1.2552
F 0.5097 3.5624 -0.7259
C 0.1672 0.6894 -0.1972
H 1.6253 2.5158 0.5514
C -0.5448 -2.4876 0.3755
O -0.8328 -0.1870 -0.2088
C -0.5273 -1.4822 -0.7390
H 0.4420 -1.4572 -1.2293
H -1.3075 -1.7169 -1.4605
H -1.4674 -2.4186 0.9496
H -0.4338 -3.4932 -0.0298
O 1.2681 0.5446 -0.6432
SMILES: O=C(OCF)OCCF